# Computed reaction energies (isolated molecules, 298.15 K, machine-learned potential, ±0.5 kcal/mol)

reaction: type | ΔH (kcal/mol)
- N=C=NCCF + C → CCF + CN=C=N: exchange of groups with methane | 3.6